## Calculated electron affinities of radicals (isolated molecules, 298.15 K, ±2 kJ/mol)

| radical | anion | electron affinity (kJ/mol) |
| --- | --- | --- |
| [NH]c1cccc(CCCc2ccccc2)c1 | [NH-]c1cccc(CCCc2ccccc2)c1 | 166 |
| [NH]c1cccc(CCS)c1 | [NH-]c1cccc(CCS)c1 | 175 |
| [NH]c1cccc(CCCl)c1 | [NH-]c1cccc(CCCl)c1 | 181 |
| O=C(O)[CH]Cc1cccc(F)c1 | O=C(O)[CH-]Cc1cccc(F)c1 | 197 |
| Nc1cccc(CC[S])c1 | Nc1cccc(CC[S-])c1 | 208 |
| [O]C(=O)c1cccc(CCC2CC2)c1 | O=C([O-])c1cccc(CCC2CC2)c1 | 346 |
| [O]C(=O)CCc1cccc(F)c1 | O=C([O-])CCc1cccc(F)c1 | 351 |
| [O]C(=O)c1cccc(CCCc2ccccc2)c1 | O=C([O-])c1cccc(CCCc2ccccc2)c1 | 356 |
| [O]C(=O)c1cccc(CCCl)c1 | O=C([O-])c1cccc(CCCl)c1 | 363 |
| [O]C(=O)c1cccc(CCBr)c1 | O=C([O-])c1cccc(CCBr)c1 | 364 |